Bonds broken and formed, computed (gas phase, 298.15 K, bond dissociation enthalpies in kJ/mol, from a machine-learned potential, ±2 kJ/mol):

CC(C)c1ncco1 + O (water) → CC(C)c1nc(O)co1 + [H][H] (hydrogen): ΔH 66 kJ/mol
  broken: C-H in CC(C)c1ncco1 496, O-H in O (water) 496
  formed: C-O in CC(C)c1nc(O)co1 491, H-H in [H][H] (hydrogen) 435

CN(C)CC=C=O + CCl (chloromethane) → C (methane) + CN(CCl)CC=C=O: ΔH -44 kJ/mol
  broken: H-C in CN(C)CC=C=O 388, C-Cl in CCl (chloromethane) 350
  formed: H-C in C (methane) 438, C-Cl in CN(CCl)CC=C=O 344

N#Cc1cccc(F)n1 + C (methane) → CC#N (acetonitrile) + Fc1ccccn1 (2-fluoropyridine): ΔH -1 kJ/mol
  broken: C-C in N#Cc1cccc(F)n1 528, C-H in C (methane) 438
  formed: C-C in CC#N (acetonitrile) 512, C-H in Fc1ccccn1 (2-fluoropyridine) 455